Bonds broken and formed (computed, gas phase, 298.15 K, bond dissociation enthalpies in kJ/mol, ±3 kJ/mol)

C=CCNC(=O)c1cccc(C=C)c1 + hydrogen fluoride, F -> C=Cc1cccc(F)c1 + C=CCNC=O; broken C-C in C=CCNC(=O)c1cccc(C=C)c1 423.1, F-H in hydrogen fluoride, F 570.3; formed C-F in C=Cc1cccc(F)c1 528.9, C-H in C=CCNC=O 393.9; ΔH 993.4 - 922.8 = 70.6 kJ/mol

C=CCNC(=O)c1cccc(CN)c1 + hydrogen sulfide, S -> NCS + C=CCNC(=O)c1ccccc1; broken C-C in C=CCNC(=O)c1cccc(CN)c1 401.0, S-H in hydrogen sulfide, S 380.5; formed C-S in NCS 288.9, C-H in C=CCNC(=O)c1ccccc1 471.9; ΔH 781.5 - 760.8 = 20.7 kJ/mol

C=CCNC(=O)c1cccc(NC(C)=O)c1 + hydrogen fluoride, F -> C=CCF + CC(=O)Nc1cccc(C(N)=O)c1; broken C-N in C=CCNC(=O)c1cccc(NC(C)=O)c1 334.7, F-H in hydrogen fluoride, F 570.3; formed C-F in C=CCF 407.0, N-H in CC(=O)Nc1cccc(C(N)=O)c1 463.9; ΔH 905.0 - 870.9 = 34.1 kJ/mol

C=CCNC(=O)c1cccc(O)c1 + water, O -> Oc1cccc(O)c1 + C=CCNC=O; broken C-C in C=CCNC(=O)c1cccc(O)c1 425.1, O-H in water, O 496.4; formed C-O in Oc1cccc(O)c1 467.1, C-H in C=CCNC=O 393.9; ΔH 921.5 - 861.0 = 60.5 kJ/mol